# Calculated enthalpies of isomers of C4H6BrNO3 (isolated molecules, 298.15 K, ±0.018 eV)

isomer	relative enthalpy (eV)
CC(=O)C[C@H](Br)[N+](=O)[O-]	3.482
NC(=O)CC(=O)OCBr	0.000
COCC(=O)O/N=C\Br	3.115
O=C[C@H](Br)CC[N+](=O)[O-]	3.635